Electron affinities of radicals, calculated (isolated molecules, 298.15 K, machine-learned potential, ±2 kJ/mol):

{"radical": "[CH2]C(=O)Nc1nc(SC)c(C(F)F)[nH]1", "anion": "[CH2-]C(=O)Nc1nc(SC)c(C(F)F)[nH]1", "electron_affinity_kj_per_mol": 248.4}
{"radical": "CSC1=C(C(F)F)[N]C(NC(C)=O)=N1", "anion": "CSc1nc(NC(C)=O)[n-]c1C(F)F", "electron_affinity_kj_per_mol": 295.7}